Enthalpies of isomers (computed, isolated molecules, 298.15 K)

**C9H7Cl2F3 (±0.6 kcal/mol)**

{"isomer": "FC(F)(F)c1ccc([C@H](Cl)CCl)cc1", "enthalpy_above_the_lowest_of_these_kcal_per_mol": 0.0}
{"isomer": "FC(F)(F)[C@H](Cl)Cc1ccc(Cl)cc1", "enthalpy_above_the_lowest_of_these_kcal_per_mol": 0.2}

**C10H13ClO (±0.5 kcal/mol)**

{"isomer": "OC[C@H](CCCl)c1ccccc1", "enthalpy_above_the_lowest_of_these_kcal_per_mol": 0.0}
{"isomer": "COc1ccc(CCCCl)cc1", "enthalpy_above_the_lowest_of_these_kcal_per_mol": 6.5}
{"isomer": "COCCCc1ccc(Cl)cc1", "enthalpy_above_the_lowest_of_these_kcal_per_mol": 10.1}

**C10H11NO (±0.2 kcal/mol)**

{"isomer": "C/C(=C\\c1ccncc1)[C@H]1CO1", "enthalpy_above_the_lowest_of_these_kcal_per_mol": 0.0}
{"isomer": "C/C(=C/c1ccncc1)[C@H]1CO1", "enthalpy_above_the_lowest_of_these_kcal_per_mol": 0.5}